Computed isomers (isolated molecules, 298.15 K):

C15H20N4O2 (±4 kJ/mol):

isomer: relative enthalpy (kJ/mol)
CC[C@@](C)(CC(=O)O)c1ccnc([C@@H](C)n2nccn2)c1: 37
CCc1[nH]cc2c(C(=O)N[C@@H]3CCCOCC3)ncnc12: 36
N#Cc1ccccc1NC(=O)N[C@@]1(CO)CCCCCN1: 0

C17H16 (±3 kJ/mol):

Cc1ccc([C@@H]2[C@H]3[C@H](c4ccccc4)[C@@H]23)cc1: 165
C#CCCc1cccc(Cc2ccccc2)c1: 131
C#Cc1cccc(CCCc2ccccc2)c1: 124
Cc1ccc(C#CCCc2ccccc2)cc1: 109
C(=C\c1cccc(C2CC2)c1)/c1ccccc1: 87
C=C(C)c1cccc(/C=C/c2ccccc2)c1: 47
Cc1ccc(/C=C/C=C/c2ccccc2)cc1: 34
C1=C(c2ccccc2)[C@@H](c2ccccc2)CC1: 0

C12H24NP (±1 kJ/mol):

CP(C)CC[C@@H]1CNC[C@H]2CCC[C@@H]21: 7
CP(C)CC[C@@H]1CNC[C@@H]2CCC[C@H]12: 3
CP(C)CC[C@@H]1CNC[C@H]2CCC[C@H]21: 2
CP(C)CC[C@@H]1CNC[C@@H]2CCC[C@@H]12: 0

C5H7FOSi (±1.5 kJ/mol):

C=C/C=C(\[SiH3])C(=O)F: 199
F[SiH2]Cc1ccco1: 0

C3H6F2OSi (±0.7 kJ/mol):

FC(F)[C@@H]1O[C@@H]1[SiH3]: 5
FC(F)[C@@H]1O[C@H]1[SiH3]: 0

C8H13ClOSi (±0.9 kJ/mol):

C=C/C=C(/Cl)C(=O)[Si](C)(C)C: 10
C=C/C=C(\Cl)C(=O)[Si](C)(C)C: 0

C7H8F3N3O3 (±3 kJ/mol):

N#C[C@@H](N)N[C@H]1O[C@@H]2[C@H](O1)[C@@H]2OC(F)(F)F: 170
CCOc1nnc(OC(F)(F)F)nc1OC: 76
NC(=O)c1c(CNCO)noc1C(F)(F)F: 61
CCOc1nnc(NC(=O)CC(F)(F)F)o1: 0

C7H12O5 (±0.9 kJ/mol):

CC(=O)OC[C@@H](O)[C@H](O)[C@@H]1CO1: 3
CC(=O)OC[C@@H](O)[C@H](O)[C@H]1CO1: 2
CC(=O)OC[C@@H](O)[C@@H](O)[C@@H]1CO1: 0
CC(=O)OC[C@@H](O)[C@@H](O)[C@H]1CO1: 0